Computed geometry (isolated molecules, Å, at the energy minimum)

FC(F)(F)OC/N=C/Oc1ccccc1, C9H8F3NO2

23
FC(F)(F)OC/N=C/Oc1ccccc1 C9H8F3NO2
H -0.3107 2.6793 0.2383
C -1.0871 2.0668 0.6730
F 2.8824 -3.3767 -1.9585
H -1.3971 -0.7937 2.4631
H -3.8023 -0.1786 2.2654
C 3.3720 -2.1316 -2.0081
H -2.7092 3.3078 0.0313
C -2.4293 2.4092 0.5621
H 1.2919 -0.4838 -2.4693
C -3.4086 1.6023 1.1330
F 4.6369 -2.1714 -1.6298
C -3.0446 0.4491 1.8190
C 1.3230 -1.0729 -1.5549
C -1.7039 0.0971 1.9346
H -4.4507 1.8735 1.0460
F 3.3270 -1.7572 -3.2927
C 1.2143 -0.0594 0.5328
H 0.8523 -2.0400 -1.7256
C -0.7461 0.9126 1.3583
O 2.7137 -1.2904 -1.2066
O 0.5998 0.5937 1.5388
N 0.6245 -0.3858 -0.5309
H 2.2517 -0.2499 0.7808

Rotational constants (GHz): 1.836, 0.208, 0.207

FC(F)(F)OC/N=C\S, C3H4F3NOS

13
FC(F)(F)OC/N=C\S C3H4F3NOS
F 1.2240 0.5564 1.9730
C -0.0719 0.7974 2.1712
N 0.4957 0.4925 -0.8570
C -0.6189 0.1720 -0.0132
S -0.2253 -1.7038 -2.2561
H -1.5563 0.2580 -0.5624
H -0.5344 -0.8378 0.3980
H 0.5067 -2.0344 -3.3228
O -0.7257 1.1176 1.0452
C 0.7227 -0.2687 -1.8423
F -0.1927 1.8015 3.0177
F -0.5766 -0.3017 2.7512
H 1.5529 -0.0493 -2.5025

Rotational constants (GHz): 3.651, 0.603, 0.583

FC(F)(F)OC/N=C/c1ccco1, C7H6F3NO2

19
FC(F)(F)OC/N=C/c1ccco1 C7H6F3NO2
H 2.5421 0.3364 1.1466
H -3.5295 2.9347 0.5794
O -1.8262 1.7959 0.3489
C -3.7899 0.8185 -0.0875
H -0.1053 -1.0019 -0.3876
C -3.1696 1.9603 0.3061
N 0.7709 0.7825 0.2190
O 2.1308 -1.1070 -0.2851
F 3.6189 -1.8424 1.1952
F 4.3174 -1.0906 -0.6883
C -1.5786 0.5147 -0.0276
C -0.2163 0.0359 -0.0787
C 3.2977 -1.7279 -0.0995
C 2.0927 0.2714 0.1564
H 2.6693 0.8709 -0.5461
H -4.8485 0.6749 -0.2058
H -2.8431 -1.1529 -0.6274
C -2.7482 -0.1303 -0.3066
F 3.2154 -2.9432 -0.6115

Rotational constants (GHz): 2.705, 0.280, 0.266

FC(F)(F)OC/N=C/c1cccs1, C7H6F3NOS

19
FC(F)(F)OC/N=C/c1cccs1 C7H6F3NOS
H -2.5227 -1.1597 0.1268
C -2.4736 -0.1269 -0.1847
F 2.6119 -2.8085 1.4954
O 2.4152 -1.3046 -0.0395
C -3.6014 0.7059 -0.3910
F 4.0119 -1.1711 1.5020
C -1.2870 0.5219 -0.4237
H -3.8898 2.7962 -1.0053
H 2.8530 0.1018 -1.4244
S -1.5453 2.1523 -0.9028
F 1.9791 -0.8352 2.0940
C 2.7480 -1.5200 1.2377
H -4.6244 0.3918 -0.2576
N 1.0793 0.6529 -0.5596
H 0.0950 -1.0816 0.0168
C -3.2408 1.9663 -0.7821
H 2.9690 0.6778 0.2473
C 2.3793 0.0811 -0.4466
C 0.0434 -0.0406 -0.3027

Rotational constants (GHz): 1.988, 0.290, 0.269

FC(F)(F)OC/N=C\c1cccs1, C7H6F3NOS

19
FC(F)(F)OC/N=C\c1cccs1 C7H6F3NOS
H 0.2504 1.2253 2.1193
F 1.3447 1.3282 -3.4896
H -0.0116 -0.8644 3.3641
C -0.8866 -3.0216 0.9799
H -1.2653 0.7819 -1.2448
H -0.6396 -3.4071 3.0901
C 1.0546 2.3545 -2.6736
C -0.6053 -2.6970 2.2792
H -1.1718 -3.9804 0.5812
H 0.4396 0.3211 -1.4725
C -0.2338 1.1227 -1.1589
O -0.1383 2.2079 -2.0848
C 0.0163 0.7889 1.1505
S -0.7420 -1.6787 -0.0609
N 0.0591 1.5907 0.1594
F 1.0279 3.4573 -3.3982
C -0.2936 -0.6336 1.2390
C -0.2680 -1.3329 2.4256
F 2.0633 2.4371 -1.8050

Rotational constants (GHz): 2.019, 0.303, 0.282